Calculated geometry (gas phase, Å, at the energy minimum)

CC#Cc1cccnc1CC, C10H11N:

Rotational constants (GHz): 1.686, 0.799, 0.570

22
CC#Cc1cccnc1CC C10H11N
H -1.18 -0.89 -1.34
C 0.84 -1.30 -1.96
C 0.82 -1.90 2.42
H -0.75 4.12 -1.37
N 0.45 -2.17 1.16
H 1.16 -0.26 -1.95
C 0.02 -1.16 0.40
C 0.34 0.42 2.18
H -0.66 -2.55 -1.03
H 1.10 -0.46 3.99
C -0.35 -1.51 -1.02
C -0.49 1.22 0.02
H -2.37 3.42 -1.39
H 1.16 -2.74 3.00
C -1.32 3.21 -1.56
H 1.68 -1.92 -1.65
C 0.79 -0.62 2.97
H 0.58 -1.57 -2.98
C -0.87 2.12 -0.70
C -0.05 0.16 0.86
H -1.19 2.94 -2.61
H 0.30 1.43 2.56

N#C[C@H]1C=C1C(=O)O, C5H3NO2:

Rotational constants (GHz): 4.331, 1.305, 1.099

11
N#C[C@H]1C=C1C(=O)O C5H3NO2
O 0.38 -1.63 1.40
N -3.02 0.33 -0.91
C 0.45 0.23 0.02
C -1.87 0.23 -1.03
H 0.76 2.27 -0.99
O 1.74 0.07 1.99
C -0.43 0.12 -1.19
H 0.73 -1.99 2.23
C 0.45 1.27 -0.74
C 0.94 -0.42 1.24
H -0.13 -0.49 -2.02

C#C[C@H]1CCC=C[C@H]1N(C)C, C10H15N:

Rotational constants (GHz): 1.602, 0.957, 0.752

26
C#C[C@H]1CCC=C[C@H]1N(C)C C10H15N
H -1.57 0.15 2.07
H 0.68 -2.59 -1.73
C 0.30 0.52 0.10
C -1.23 1.16 1.87
H -0.39 1.41 2.54
C 0.24 -0.93 0.62
H 0.20 1.40 -1.94
H -1.54 3.29 0.47
H 1.05 -0.45 -3.16
C -2.02 -2.20 -0.04
C 0.49 0.52 -1.40
C 1.45 -1.69 0.07
C -0.64 2.73 0.21
H -2.91 -2.70 -0.30
H 2.36 -2.12 -1.84
H -0.43 2.91 -0.84
H 0.20 3.12 0.81
H 1.51 -2.67 0.53
H 0.31 -0.91 1.71
N -0.88 1.32 0.47
C 0.97 -0.52 -2.08
H -2.05 1.83 2.10
C 1.39 -1.81 -1.45
H 2.35 -1.14 0.36
C -1.01 -1.60 0.26
H 1.19 0.97 0.58

C#C[C@H]1CCC=C[C@@H]1N(C)C, C10H15N:

Rotational constants (GHz): 1.409, 1.056, 0.688

26
C#C[C@H]1CCC=C[C@@H]1N(C)C C10H15N
N -1.64 -0.28 -0.47
C 0.45 3.17 -0.46
H -2.62 1.44 0.18
C -2.39 0.93 -0.75
H 2.74 0.95 0.67
C 1.02 -1.95 1.29
C 0.74 0.55 -0.04
H -0.94 0.48 1.30
H 1.55 0.76 1.94
H 1.15 -2.96 1.66
H 1.04 0.07 -0.97
H 2.80 -1.44 0.24
H 0.34 4.22 -0.62
H -2.18 -1.26 -2.23
C -1.27 -0.97 -1.70
H -0.71 -1.87 -1.47
H -0.68 -0.34 -2.38
C 2.25 -1.10 1.12
H -1.07 -2.15 1.18
C -0.54 -0.14 0.48
C 0.55 1.98 -0.30
H -1.85 1.63 -1.41
H 2.91 -1.24 1.97
H -3.32 0.65 -1.24
C -0.21 -1.50 1.03
C 1.88 0.37 0.98

N#C[C@H]1C[C@@H](N)CCCCN1, C8H15N3:

Rotational constants (GHz): 1.502, 0.906, 0.647

26
N#C[C@H]1C[C@@H](N)CCCCN1 C8H15N3
H 0.42 -0.78 1.23
H -0.44 -2.17 -2.10
H -2.47 0.00 0.65
H -2.15 -1.04 -1.40
C -0.15 -1.47 -1.32
N 1.06 1.64 1.95
C 0.00 1.31 0.99
H 2.38 0.93 -1.41
H -0.25 1.60 -1.13
H 0.58 -0.05 -2.73
H 0.21 -2.08 -0.49
C 0.97 -0.58 -1.86
C -0.44 -0.11 1.32
C 1.56 0.45 -0.89
H 1.77 -1.24 -2.21
H 2.01 -0.05 -0.03
H 1.06 2.49 -0.41
N -2.25 -3.04 1.42
C -1.97 -1.98 1.04
H 0.72 1.56 2.90
H 1.36 2.60 1.82
H -0.87 1.97 1.09
C 0.57 1.52 -0.42
H -0.73 -0.14 2.37
N -1.33 -0.70 -0.92
C -1.61 -0.65 0.51

C#CCCC(=O)C(=O)COc1ccccc1, C13H12O3:

Rotational constants (GHz): 1.369, 0.201, 0.190

28
C#CCCC(=O)C(=O)COc1ccccc1 C13H12O3
H -2.07 -3.23 -2.69
H -1.31 -7.03 -1.00
O 1.14 -0.59 -0.36
C 1.40 3.23 3.11
C 0.19 2.00 1.43
C 2.16 3.25 0.82
H -2.83 -3.08 -1.13
C 1.09 2.43 0.47
H 1.52 3.54 4.14
H -0.64 1.35 1.18
H 2.85 3.56 0.06
C -0.74 -2.57 -1.14
H -0.07 1.39 -2.38
H -1.00 1.64 -0.91
C -1.70 -4.83 -1.39
H -0.58 -2.70 -0.07
C 2.31 3.65 2.14
C -0.94 -1.11 -1.42
O -1.90 -0.64 -1.99
C -1.48 -6.00 -1.18
C 0.35 2.41 2.75
C -1.92 -3.40 -1.63
H 3.14 4.29 2.41
C -0.03 1.30 -1.29
C 0.18 -0.16 -0.95
H -0.36 2.08 3.49
H 0.19 -2.88 -1.61
O 1.03 2.11 -0.86